## Conformers of NC(=O)NCc1ccccc1, computed (gas phase, atoms numbered as in the SMILES, hydrogens last, from a machine-learned potential, ±0.004 eV)

conformer,shape,relative energy (eV)
1,H12-N1-C2-O3 -150°; N1-C2-N4-C5 168°; C2-N4-C5-C6 -87°; N4-C5-C6-C7 76°,0.000
2,H12-N1-C2-O3 14°; N1-C2-N4-C5 -17°; C2-N4-C5-C6 77°; N4-C5-C6-C7 40°,0.029
3,H12-N1-C2-O3 154°; N1-C2-N4-C5 175°; C2-N4-C5-C6 -96°; N4-C5-C6-C7 61°,0.033
4,H12-N1-C2-O3 -15°; N1-C2-N4-C5 170°; C2-N4-C5-C6 163°; N4-C5-C6-C7 -61°,0.035
5,H12-N1-C2-O3 14°; N1-C2-N4-C5 -169°; C2-N4-C5-C6 -175°; N4-C5-C6-C7 68°,0.037